**Bond strengths (calculated, gas phase, 298.15 K, from a machine-learned potential, ±0.5 kcal/mol)**

N#CCC=NC[N+](=O)[O-]

bond: radicals formed | bond dissociation enthalpy (kcal/mol)
C-C: [C]#N + [CH2]C=NC[N+](=O)[O-] | 107.0
C-C: [CH2]C#N + [CH]=NC[N+](=O)[O-] | 82.6
C-N: [N]=CCC#N + [CH2][N+](=O)[O-] | 74.3
C-H: N#C[CH]C=NC[N+](=O)[O-] + [H] (hydrogen atom) | 85.6
C-H: N#CC[C]=NC[N+](=O)[O-] + [H] (hydrogen atom) | 99.9
C-H: N#CCC=N[CH][N+](=O)[O-] + [H] (hydrogen atom) | 87.0
C-N: [CH2]N=CCC#N + O=[N+][O-] | 46.3

N#CCC=NCc1ccccc1

C-C: [C]#N + [CH2]C=NCc1ccccc1 | 108.1
C-C: [CH2]C#N + [CH]=NCc1ccccc1 | 82.3
C-N: [N]=CCC#N + [CH2]c1ccccc1 (benzyl radical) | 64.6
C-C: [CH2]N=CCC#N + [c]1ccccc1 (phenyl radical) | 90.6
C-H: N#C[CH]C=NCc1ccccc1 + [H] (hydrogen atom) | 86.1
C-H: N#CC[C]=NCc1ccccc1 + [H] (hydrogen atom) | 98.4
C-H: N#CCC=N[CH]c1ccccc1 + [H] (hydrogen atom) | 77.4
C-H: N#CCC=NCc1[c]cccc1 + [H] (hydrogen atom) | 112.7
C-H: N#CCC=NCc1c[c]ccc1 + [H] (hydrogen atom) | 112.6
C-H: N#CCC=NCc1cc[c]cc1 + [H] (hydrogen atom) | 112.9

N#CCN=CCBr

C-C: [C]#N + [CH2]N=CCBr | 103.9
C-N: [CH2]C#N + [N]=CCBr | 66.1
C-C: [CH]=NCC#N + [CH2]Br | 90.1
C-Br: [CH2]C=NCC#N + [Br] (bromine atom) | 58.6
C-H: N#C[CH]N=CCBr + [H] (hydrogen atom) | 82.9
C-H: N#CCN=[C]CBr + [H] (hydrogen atom) | 100.1
C-H: N#CCN=C[CH]Br + [H] (hydrogen atom) | 88.9

N#CCN=CCC(F)(F)F

C-C: [C]#N + [CH2]N=CCC(F)(F)F | 104.6
C-N: [CH2]C#N + [N]=CCC(F)(F)F | 65.8
C-C: [CH]=NCC#N + [CH2]C(F)(F)F | 92.7
C-C: [CH2]C=NCC#N + F[C](F)F | 88.3
C-F: N#CCN=CC[C](F)F + [F] (fluorine atom) | 127.5
C-H: N#C[CH]N=CCC(F)(F)F + [H] (hydrogen atom) | 83.4
C-H: N#CCN=[C]CC(F)(F)F + [H] (hydrogen atom) | 99.1
C-H: N#CCN=C[CH]C(F)(F)F + [H] (hydrogen atom) | 93.1

N#CCN=CCC(N)=O

C-C: [C]#N + [CH2]N=CCC(N)=O | 104.7
C-N: [CH2]C#N + [N]=CCC(N)=O | 66.2
C-C: [CH]=NCC#N + [CH2]C(N)=O | 88.7
C-C: [CH2]C=NCC#N + N[C]=O | 76.8
C-N: N#CCN=CC[C]=O + [NH2] (amino radical) | 100.3
C-H: N#C[CH]N=CCC(N)=O + [H] (hydrogen atom) | 83.7
C-H: N#CCN=[C]CC(N)=O + [H] (hydrogen atom) | 97.5
C-H: N#CCN=C[CH]C(N)=O + [H] (hydrogen atom) | 86.6
N-H: N#CCN=CCC([NH])=O + [H] (hydrogen atom) | 113.4

N#CCN=CCCO

C-C: [C]#N + [CH2]N=CCCO | 105.6
C-N: [CH2]C#N + [N]=CCCO | 66.0
C-C: [CH]=NCC#N + [CH2]CO | 94.5
C-C: [CH2]C=NCC#N + [CH2]O | 78.5
C-O: [CH2]CC=NCC#N + [OH] (hydroxyl radical) | 97.0
C-H: N#C[CH]N=CCCO + [H] (hydrogen atom) | 83.5
C-H: N#CCN=[C]CCO + [H] (hydrogen atom) | 98.0
C-H: N#CCN=C[CH]CO + [H] (hydrogen atom) | 90.0
C-H: N#CCN=CC[CH]O + [H] (hydrogen atom) | 95.0
O-H: N#CCN=CCC[O] + [H] (hydrogen atom) | 107.6